Computed vibrations (isolated molecules, harmonic)

C#Cc1cc(C=C)cc(Cl)c1/N=C\c1cncc(N)c1, C16H12ClN3:

Vibrational wavenumbers, cm⁻¹: 21, 26, 29, 44, 72, 116, 122, 136, 168, 187, 200, 224, 240, 283, 311, 315, 379, 380, 392, 415, 448, 468, 475, 499, 531, 544, 554, 567, 574, 617, 626, 658, 666, 687, 716, 719, 738, 759, 824, 872, 888, 901, 910, 913, 925, 939, 950, 978, 1005, 1015, 1037, 1066, 1112, 1137, 1178, 1212, 1230, 1243, 1271, 1286, 1301, 1321, 1334, 1364, 1422, 1430, 1461, 1471, 1489, 1515, 1586, 1618, 1638, 1644, 1669, 1680, 1704, 2165, 3115, 3150, 3153, 3160, 3169, 3193, 3194, 3203, 3248, 3459, 3569, 3672
Zero-point energy: 627 kJ/mol
Entropy at 298.15 K (vibrations below 60 cm^-1 counted as 60): 575.1 J/(mol K)
Rotational constants (GHz): 0.417, 0.235, 0.211

COC(=O)[C@H](O)C(=O)CSC, C6H10O4S:

Vibrational wavenumbers, cm⁻¹: 38, 60, 91, 108, 115, 144, 157, 174, 182, 253, 279, 311, 366, 415, 456, 484, 528, 622, 631, 718, 756, 796, 889, 898, 932, 987, 1015, 1028, 1133, 1158, 1185, 1221, 1231, 1242, 1272, 1311, 1347, 1364, 1429, 1449, 1475, 1480, 1490, 1498, 1507, 1768, 1788, 3045, 3046, 3068, 3085, 3141, 3146, 3153, 3161, 3187, 3710
Zero-point energy: 428 kJ/mol
Entropy at 298.15 K (vibrations below 60 cm^-1 counted as 60): 470.3 J/(mol K)
Rotational constants (GHz): 1.105, 0.884, 0.716

C=C(/C=C\C#CC)c1cccs1, C11H10S:

Vibrational wavenumbers, cm⁻¹: 14, 27, 50, 69, 99, 155, 182, 224, 279, 323, 349, 408, 429, 517, 524, 583, 623, 676, 696, 709, 719, 766, 798, 803, 847, 871, 912, 918, 953, 981, 1050, 1053, 1057, 1086, 1108, 1153, 1238, 1258, 1328, 1384, 1413, 1416, 1458, 1483, 1486, 1487, 1572, 1624, 1659, 2292, 3043, 3114, 3122, 3148, 3156, 3175, 3211, 3224, 3246, 3251
Zero-point energy: 447 kJ/mol
Entropy at 298.15 K (vibrations below 60 cm^-1 counted as 60): 465.9 J/(mol K)
Rotational constants (GHz): 0.990, 0.856, 0.572

C/C(=C\CC(=O)O)c1ccncc1, C10H11NO2:

Vibrational wavenumbers, cm⁻¹: 18, 33, 52, 66, 116, 154, 213, 258, 286, 313, 385, 392, 460, 514, 522, 572, 593, 641, 657, 677, 752, 773, 821, 869, 884, 907, 960, 978, 982, 1005, 1010, 1058, 1085, 1098, 1117, 1138, 1162, 1225, 1246, 1253, 1287, 1319, 1353, 1375, 1422, 1423, 1446, 1454, 1494, 1501, 1533, 1596, 1644, 1712, 1821, 3032, 3041, 3102, 3116, 3146, 3171, 3174, 3185, 3202, 3205, 3771
Zero-point energy: 507 kJ/mol
Entropy at 298.15 K (vibrations below 60 cm^-1 counted as 60): 466.3 J/(mol K)
Rotational constants (GHz): 1.991, 0.350, 0.303